## Computed reaction enthalpies from bond strengths (gas phase, 298.15 K, bond dissociation enthalpies in kcal/mol, ±0.6 kcal/mol)

CC(C)CC(=O)OCS + N (ammonia) -> CC(C)N + CC(=O)OCS; broken C-C in CC(C)CC(=O)OCS 84.7, N-H in N (ammonia) 107.2; formed C-N in CC(C)N 85.9, C-H in CC(=O)OCS 98.5; ΔH 191.9 - 184.4 = 7.5 kcal/mol

CC(C)CC(=O)OCS(C)(=O)=O + O (water) -> CC(C)CC(=O)O + CS(=O)(=O)CO; broken C-O in CC(C)CC(=O)OCS(C)(=O)=O 100.3, O-H in O (water) 118.6; formed C-O in CC(C)CC(=O)O 109.4, O-H in CS(=O)(=O)CO 109.6; ΔH 218.9 - 219.0 = -0.1 kcal/mol

CC(C)CC(=O)OCc1ccccc1 + Cl (hydrogen chloride) -> CC(Cl)CC(=O)OCc1ccccc1 + C (methane); broken C-C in CC(C)CC(=O)OCc1ccccc1 89.2, Cl-H in Cl (hydrogen chloride) 103.0; formed C-Cl in CC(Cl)CC(=O)OCc1ccccc1 85.1, C-H in C (methane) 104.7; ΔH 192.2 - 189.8 = 2.4 kcal/mol

CC(C)COC(=O)CN + S (hydrogen sulfide) -> CC(C)COC(=O)CS + N (ammonia); broken C-N in CC(C)COC(=O)CN 82.5, S-H in S (hydrogen sulfide) 90.9; formed C-S in CC(C)COC(=O)CS 69.4, N-H in N (ammonia) 107.2; ΔH 173.4 - 176.6 = -3.2 kcal/mol

CC(C)COC(=O)COP(=O)(O)O + [H][H] (hydrogen) -> O=C(O)COP(=O)(O)O + CC(C)C (isobutane); broken O-C in CC(C)COC(=O)COP(=O)(O)O 95.8, H-H in [H][H] (hydrogen) 104.1; formed O-H in O=C(O)COP(=O)(O)O 114.1, C-H in CC(C)C (isobutane) 101.8; ΔH 199.9 - 215.9 = -16.0 kcal/mol